## Electron affinities of radicals (computed, isolated molecules, 298.15 K, ±0.02 eV)

radical	anion	electron affinity (eV)
C[CH]C(=O)Oc1ccccc1	C[CH-]C(=O)Oc1ccccc1	1.946